Calculated heats of reaction (gas phase, 298.15 K, ±0.03 eV)

reaction	type	reaction enthalpy (eV)
Cc1ccc2nc(C(N)=O)[nH]c2c1 + O[N+](=O)[O-] ⇌ Cc1ccc2nc(C(N)=O)[nH]c2c1[N+](=O)[O-] + O	nitration of the aromatic ring with nitric acid	-1.279
Cc1ccc2nc(C(N)=O)[nH]c2c1 + ClCl ⇌ Cc1cc2[nH]c(C(N)=O)nc2cc1Cl + Cl	chlorination of the aromatic ring	-1.271
Cc1ccc2nc(C(N)=O)[nH]c2c1 + ClCl ⇌ NC(=O)c1nc2ccc(CCl)cc2[nH]1 + Cl	chlorination of a saturated carbon	-1.176
Cc1ccc2nc(C(N)=O)[nH]c2c1 + ClCl ⇌ Cc1ccc2nc(C(N)=O)[nH]c2c1Cl + Cl	chlorination of the aromatic ring	-1.294
Cc1ccc2nc(C(N)=O)[nH]c2c1 + O[N+](=O)[O-] ⇌ Cc1cc2[nH]c(C(N)=O)nc2cc1[N+](=O)[O-] + O	nitration of the aromatic ring with nitric acid	-1.217
Cc1ccc2nc(C(N)=O)[nH]c2c1 + O ⇌ Cc1ccc2nc(C(=O)O)[nH]c2c1 + N	hydrolysis of the C(=O)-N bond	0.210
Cc1ccc2nc(C(N)=O)[nH]c2c1 + C ⇌ Cc1ccc2nc(C)[nH]c2c1 + NC=O	exchange of groups with methane	0.504